**Geometry and vibrations (calculated, gas phase, Å, at the energy minimum)**

NC(=O)c1nccc2c1ccn2C(F)F, C9H7F2N3O:

22
NC(=O)c1nccc2c1ccn2C(F)F
N 2.2171 -2.0940 -2.4830
C 1.8465 -1.8657 -1.2079
O 2.2782 -2.4776 -0.2448
C 0.8301 -0.7692 -1.0563
N 0.4230 -0.1581 -2.1657
C -0.4844 0.8289 -2.0719
C -1.0410 1.2707 -0.8834
C -0.6044 0.6220 0.2651
C 0.3452 -0.4165 0.2089
C 0.5783 -0.8642 1.5543
C -0.2124 -0.1062 2.3568
N -0.9387 0.8023 1.5897
C -1.8512 1.7424 2.0997
F -3.0814 1.5587 1.5681
F -1.4862 3.0005 1.7629
H 2.9047 -2.7977 -2.6711
H 1.8170 -1.5293 -3.2108
H -0.7765 1.2877 -3.0063
H -1.7659 2.0697 -0.8657
H 1.2508 -1.6452 1.8536
H -0.3370 -0.1220 3.4260
H -1.9119 1.6629 3.1818

Harmonic vibrations (cm^-1): 30, 53, 68, 127, 132, 186, 220, 245, 289, 334, 398, 422, 454, 487, 496, 591, 606, 609, 616, 632, 659, 696, 741, 772, 821, 823, 847, 894, 904, 955, 973, 1078, 1087, 1103, 1112, 1124, 1180, 1226, 1240, 1266, 1332, 1359, 1373, 1392, 1425, 1466, 1477, 1496, 1564, 1593, 1622, 1648, 1758, 3138, 3189, 3225, 3255, 3297, 3594, 3746
Zero-point energy: 4.305 eV
Entropy at 298.15 K (vibrations below 60 cm^-1 counted as 60): 462.9 J/(mol K)
Rotational constants (GHz): 1.402, 0.382, 0.317

[SiH3][C@H]1CCC=C[C@H]1c1cccs1, C10H14SSi:

26
[SiH3][C@H]1CCC=C[C@H]1c1cccs1
Si 1.4720 -1.8830 0.2497
C 1.0621 -0.1390 0.8206
C 1.7748 0.9080 -0.0424
C 1.6032 2.3053 0.5401
C 0.1805 2.5696 0.9336
C -0.7373 1.6120 1.0795
C -0.4569 0.1427 0.9045
C -1.2354 -0.4356 -0.2479
C -1.9515 -1.6029 -0.2572
C -2.5094 -1.9102 -1.5279
C -2.2117 -0.9634 -2.4647
S -1.2633 0.3005 -1.8054
H 0.7138 -2.8867 1.0266
H 2.9169 -2.1074 0.4773
H 1.1907 -2.0600 -1.1890
H 1.4563 -0.0478 1.8405
H 1.3620 0.8837 -1.0542
H 2.8363 0.6683 -0.1315
H 1.9259 3.0581 -0.1819
H 2.2496 2.4279 1.4151
H -0.1082 3.5999 1.1034
H -1.7559 1.8795 1.3347
H -0.8368 -0.3776 1.7891
H -2.0666 -2.2205 0.6216
H -3.1043 -2.7862 -1.7344
H -2.5065 -0.9354 -3.4998

Harmonic vibrations (cm^-1): 47, 69, 91, 132, 180, 194, 218, 270, 275, 349, 402, 412, 517, 532, 590, 602, 627, 646, 666, 710, 723, 740, 770, 818, 842, 868, 876, 914, 920, 936, 956, 968, 975, 983, 996, 1042, 1064, 1075, 1093, 1099, 1154, 1169, 1215, 1229, 1246, 1277, 1306, 1324, 1332, 1378, 1379, 1399, 1426, 1478, 1482, 1498, 1569, 1702, 2233, 2240, 2250, 2996, 3016, 3024, 3031, 3062, 3076, 3151, 3172, 3205, 3223, 3254
Zero-point energy: 5.684 eV
Entropy at 298.15 K (vibrations below 60 cm^-1 counted as 60): 449.9 J/(mol K)
Rotational constants (GHz): 1.063, 0.629, 0.491

[SiH3][C@H]1CCC=C[C@@H]1c1cccs1, C10H14SSi:

26
[SiH3][C@H]1CCC=C[C@@H]1c1cccs1
Si -2.1835 0.6187 0.8941
C -0.8018 -0.5908 0.4941
C -1.3443 -1.9743 0.1183
C -0.2133 -2.9921 0.0160
C 0.9596 -2.4444 -0.7420
C 1.1016 -1.1534 -1.0482
C 0.1226 -0.0822 -0.6297
C 0.8244 1.1889 -0.2495
C 0.6722 2.4308 -0.8006
C 1.4618 3.4281 -0.1622
C 2.2032 2.9213 0.8645
S 1.9474 1.2378 1.0567
H -1.6810 1.8788 1.4736
H -3.1083 -0.0172 1.8570
H -2.9318 0.9243 -0.3466
H -0.1920 -0.6997 1.4003
H -1.8562 -1.9028 -0.8463
H -2.0841 -2.3105 0.8464
H -0.5669 -3.9029 -0.4719
H 0.1095 -3.2919 1.0179
H 1.7238 -3.1449 -1.0559
H 1.9625 -0.8254 -1.6189
H -0.4979 0.1736 -1.4980
H 0.0098 2.6206 -1.6326
H 1.4753 4.4679 -0.4495
H 2.8873 3.4415 1.5131

Harmonic vibrations (cm^-1): 33, 47, 84, 117, 126, 186, 209, 281, 315, 327, 346, 405, 526, 534, 590, 600, 624, 643, 668, 708, 714, 730, 771, 818, 839, 871, 882, 912, 932, 938, 959, 964, 966, 988, 999, 1043, 1062, 1091, 1093, 1100, 1170, 1180, 1212, 1221, 1237, 1281, 1293, 1311, 1349, 1373, 1378, 1398, 1423, 1482, 1484, 1496, 1578, 1698, 2229, 2239, 2258, 2986, 3001, 3017, 3021, 3061, 3075, 3152, 3173, 3204, 3223, 3254
Zero-point energy: 5.672 eV
Entropy at 298.15 K (vibrations below 60 cm^-1 counted as 60): 457.2 J/(mol K)
Rotational constants (GHz): 1.142, 0.548, 0.434